**Bond dissociation enthalpy by substituent, computed (gas phase, 298.15 K, ±2 kJ/mol)**

substituent: molecule, product, bond dissociation enthalpy (kJ/mol)
- hydroxymethyl: C#CCCCO, C#CC[CH]CO + [H], 421.5
- phenyl: C#CCCc1ccccc1, C#CC[CH]c1ccccc1 + [H], 372.3
- H: C#CCC, C#CC[CH2] + [H], 428.2
- dimethoxyphosphoryloxy: C#CCCOP(=O)(OC)OC, C#CC[CH]OP(=O)(OC)OC + [H], 419.6
- chloro: C#CCCCl, C#CC[CH]Cl + [H], 412.4
- chloromethyl: C#CCCCCl, C#CC[CH]CCl + [H], 416.2
- acetamido: C#CCCNC(C)=O, C#CC[CH]NC(C)=O + [H], 393.8
- allyl: C#CCCCC=C, C#CC[CH]CC=C + [H], 421.2
- nitroamino: C#CCCN[N+](=O)[O-], C#CC[CH]N[N+](=O)[O-] + [H], 398.5
- aminomethyl: C#CCCCN, C#CC[CH]CN + [H], 420.1
- 4-methylphenyl: C#CCCc1ccc(C)cc1, C#CC[CH]c1ccc(C)cc1 + [H], 371.5
- nitro: C#CCC[N+](=O)[O-], C#CC[CH][N+](=O)[O-] + [H], 406.3
- formyl: C#CCCC=O, C#CC[CH]C=O + [H], 385.2
- hydroxy: C#CCCO, C#CC[CH]O + [H], 400.9
- fluoro: C#CCCF, C#CC[CH]F + [H], 421.0
- silyl: C#CCC[SiH3], C#CC[CH][SiH3] + [H], 408.9
- mercapto: C#CCCS, C#CC[CH]S + [H], 395.5
- methoxy: C#CCCOC, C#CC[CH]OC + [H], 401.8

- trifluoromethyl: FC(F)(F)C1CCN(Cl)C1, FC(F)(F)C1[CH]CN(Cl)C1 + [H], 416.0
- ethyl: CCC1CCN(Cl)C1, CCC1[CH]CN(Cl)C1 + [H], 410.5
- formyl: O=CC1CCN(Cl)C1, O=CC1[CH]CN(Cl)C1 + [H], 409.6
- methyl: CC1CCN(Cl)C1, CC1[CH]CN(Cl)C1 + [H], 409.9
- tert-butyl: CC(C)(C)C1CCN(Cl)C1, CC(C)(C)C1[CH]CN(Cl)C1 + [H], 408.5
- acetamido: CC(=O)NC1CCN(Cl)C1, CC(=O)NC1[CH]CN(Cl)C1 + [H], 412.4
- acetyl: CC(=O)C1CCN(Cl)C1, CC(=O)C1[CH]CN(Cl)C1 + [H], 412.1
- isopropyl: CC(C)C1CCN(Cl)C1, CC(C)C1[CH]CN(Cl)C1 + [H], 410.7
- H: ClN1CCCC1, ClN1C[CH]CC1 + [H], 409.8
- nitro: O=[N+]([O-])C1CCN(Cl)C1, O=[N+]([O-])C1[CH]CN(Cl)C1 + [H], 417.4
- methoxy: COC1CCN(Cl)C1, COC1[CH]CN(Cl)C1 + [H], 416.5
- bromo: ClN1CCC(Br)C1, ClN1C[CH]C(Br)C1 + [H], 405.5
- phenyl: ClN1CCC(c2ccccc2)C1, ClN1C[CH]C(c2ccccc2)C1 + [H], 409.4
- hydroxymethyl: OCC1CCN(Cl)C1, OCC1[CH]CN(Cl)C1 + [H], 413.0
- methoxycarbonyl: COC(=O)C1CCN(Cl)C1, COC(=O)C1[CH]CN(Cl)C1 + [H], 413.7
- fluoro: FC1CCN(Cl)C1, FC1[CH]CN(Cl)C1 + [H], 415.8
- cyano: N#CC1CCN(Cl)C1, N#CC1[CH]CN(Cl)C1 + [H], 415.9
- amino: NC1CCN(Cl)C1, NC1[CH]CN(Cl)C1 + [H], 413.1
- ethynyl: C#CC1CCN(Cl)C1, C#CC1[CH]CN(Cl)C1 + [H], 413.8
- vinyl: C=CC1CCN(Cl)C1, C=CC1[CH]CN(Cl)C1 + [H], 410.5
- mercapto: SC1CCN(Cl)C1, SC1[CH]CN(Cl)C1 + [H], 406.9
- carboxy: O=C(O)C1CCN(Cl)C1, O=C(O)C1[CH]CN(Cl)C1 + [H], 414.2
- carbamoyl: NC(=O)C1CCN(Cl)C1, NC(=O)C1[CH]CN(Cl)C1 + [H], 409.8
- cyclopropyl: ClN1CCC(C2CC2)C1, ClN1C[CH]C(C2CC2)C1 + [H], 410.1
- chloro: ClC1CCN(Cl)C1, ClC1[CH]CN(Cl)C1 + [H], 409.7
- acetoxy: CC(=O)OC1CCN(Cl)C1, CC(=O)OC1[CH]CN(Cl)C1 + [H], 414.4
- methylsulfonyl: CS(=O)(=O)C1CCN(Cl)C1, CS(=O)(=O)C1[CH]CN(Cl)C1 + [H], 408.1
- methylthio: CSC1CCN(Cl)C1, CSC1[CH]CN(Cl)C1 + [H], 408.6
- benzyl: ClN1CCC(Cc2ccccc2)C1, ClN1C[CH]C(Cc2ccccc2)C1 + [H], 410.9
- dimethylamino: CN(C)C1CCN(Cl)C1, CN(C)C1[CH]CN(Cl)C1 + [H], 415.8
- hydroxy: OC1CCN(Cl)C1, OC1[CH]CN(Cl)C1 + [H], 412.5
- aminomethyl: NCC1CCN(Cl)C1, NCC1[CH]CN(Cl)C1 + [H], 411.2

- acetoxy: C=CC(=N)COC(C)=O, C=C[C]=N + [CH2]OC(C)=O, 364.7
- H: C=CC(C)=N, C=C[C]=N + [CH3], 373.9
- chloromethyl: C=CC(=N)CCCl, C=C[C]=N + [CH2]CCl, 370.4
- chloro: C=CC(=N)CCl, C=C[C]=N + [CH2]Cl, 360.3
- 2-thienyl: C=CC(=N)Cc1cccs1, C=C[C]=N + [CH2]c1cccs1, 310.3
- acetyl: C=CC(=N)CC(C)=O, C=C[C]=N + [CH2]C(C)=O, 346.2
- 4-(trifluoromethyl)phenyl: C=CC(=N)Cc1ccc(C(F)(F)F)cc1, C=C[C]=N + [CH2]c1ccc(C(F)(F)F)cc1, 320.6
- isopropenyl: C=CC(=N)CC(=C)C, C=C[C]=N + [CH2]C(=C)C, 316.9
- methylthio: C=CC(=N)CSC, C=C[C]=N + [CH2]SC, 341.0